Reaction enthalpies from bond strengths, calculated (isolated molecules, 298.15 K, bond dissociation enthalpies in kJ/mol, ±2 kJ/mol)

COCC(=O)NCNC(C)=O + hydrogen, [H][H] → N-methylacetamide, CNC(C)=O + COCC(N)=O
Broken: C-N in COCC(=O)NCNC(C)=O 405.0, H-H in hydrogen, [H][H] 435.4
Formed: C-H in N-methylacetamide, CNC(C)=O 391.9, N-H in COCC(N)=O 482.9
ΔH = 840.4 - 874.8 = -34.4 kJ/mol